Proton affinities (calculated, gas phase, 298.15 K, machine-learned potential, ±0.5 kcal/mol)

CS(=O)CNC(=O)CN

| ion formed | atom | proton affinity (kcal/mol) |
| --- | --- | --- |
| CS(=O)CNC(=O)C[NH3+] | N | 226.1 |
| CS(=[OH+])CNC(=O)CN | O | 224.6 |
| CS(=O)CNC(=[OH+])CN | O | 224.2 |

CSCC(=O)NCC(=O)O

| ion formed | atom | proton affinity (kcal/mol) |
| --- | --- | --- |
| CSCC(=[OH+])NCC(=O)O | O | 213.3 |
| C[SH+]CC(=O)NCC(=O)O | S | 204.7 |

CSCC(=O)NCC(C)(C)C

| ion formed | atom | proton affinity (kcal/mol) |
| --- | --- | --- |
| CSCC(=[OH+])NCC(C)(C)C | O | 218.4 |

CSCC(=O)NCC(F)(F)F

| ion formed | atom | proton affinity (kcal/mol) |
| --- | --- | --- |
| CSCC(=[OH+])NCC(F)(F)F | O | 207.3 |
| C[SH+]CC(=O)NCC(F)(F)F | S | 199.8 |

CSCC(=O)NCC(N)=O

| ion formed | atom | proton affinity (kcal/mol) |
| --- | --- | --- |
| CSCC(=[OH+])NCC(N)=O | O | 220.4 |
| C[SH+]CC(=O)NCC(N)=O | S | 203.6 |

CSCC(=O)NCCN

| ion formed | atom | proton affinity (kcal/mol) |
| --- | --- | --- |
| CSCC(=O)NCC[NH3+] | N | 232.5 |
| CSCC(=[OH+])NCCN | O | 223.1 |

CSCC(=O)NCCc1ccccc1

| ion formed | atom | proton affinity (kcal/mol) |
| --- | --- | --- |
| CSCC(=[OH+])NCCc1ccccc1 | O | 220.0 |

CSCC(=O)NCCl

| ion formed | atom | proton affinity (kcal/mol) |
| --- | --- | --- |
| CSCC(=[OH+])NCCl | O | 206.7 |

CSCC(=O)NCN(C)C

| ion formed | atom | proton affinity (kcal/mol) |
| --- | --- | --- |
| CSCC(=O)NC[NH+](C)C | N | 232.8 |

CSCC(=O)NCNC(C)=O

| ion formed | atom | proton affinity (kcal/mol) |
| --- | --- | --- |
| CSCC(=[OH+])NCNC(C)=O | O | 224.0 |
| CSCC(=O)NCNC(C)=[OH+] | O | 224.0 |

CSCC(=O)NCO

| ion formed | atom | proton affinity (kcal/mol) |
| --- | --- | --- |
| CSCC(=[OH+])NCO | O | 209.4 |

CSCC(=O)NC[N+](=O)[O-]

| ion formed | atom | proton affinity (kcal/mol) |
| --- | --- | --- |
| CSCC(=[OH+])NC[N+](=O)[O-] | O | 202.1 |
| C[SH+]CC(=O)NC[N+](=O)[O-] | S | 197.3 |